# Vibrations of CC(=O)CC(=O)/C=C/Oc1ccccc1, C12H12O3 (calculated, isolated molecules, harmonic)

Harmonic vibrations (cm^-1): 34, 35, 47, 58, 96, 135, 150, 164, 184, 259, 271, 317, 369, 419, 426, 486, 500, 537, 558, 565, 617, 623, 698, 706, 771, 819, 826, 845, 860, 885, 921, 921, 982, 989, 1004, 1018, 1033, 1046, 1054, 1104, 1139, 1171, 1185, 1199, 1220, 1260, 1266, 1282, 1322, 1344, 1358, 1385, 1402, 1472, 1482, 1490, 1493, 1531, 1642, 1645, 1694, 1716, 1766, 3043, 3085, 3114, 3153, 3167, 3188, 3193, 3198, 3203, 3208, 3211, 3216
Zero-point energy: 134.1 kcal/mol
Entropy at 298.15 K (vibrations below 60 cm^-1 counted as 60): 504.0 J/(mol K)
Rotational constants (GHz): 1.269, 0.297, 0.249